Enthalpies of isomers (computed, gas phase, 298.15 K)

C10H19N3OS (±0.011 eV)

isomer	relative enthalpy (eV)
CS[C@H]1NCC[C@@H]1NC(=O)NC1(C)CC1	0.000
CS[C@H]1NCC[C@H]1NC(=O)NC1(C)CC1	0.034

C6H12O2SSi (±0.009 eV)

isomer	relative enthalpy (eV)
C[S@](=O)[C@H]1CC[C@H]([SiH3])C1=O	0.000
C[S@](=O)[C@@H]1CC[C@@H]([SiH3])C1=O	0.000
C[S@](=O)[C@@H]1CC[C@H]([SiH3])C1=O	0.008
C[S@](=O)[C@H]1CC[C@@H]([SiH3])C1=O	0.010

C14H26N2O3 (±0.013 eV)

isomer	relative enthalpy (eV)
C[C@H]1CNCO[C@H]1CC[C@@H]1CCOC[C@H](C(N)=O)C1	0.000
C[C@H]1CNCO[C@@H]1CC[C@H]1CCOC[C@H](C(N)=O)C1	0.048
C[C@H]1CNCO[C@H]1CC[C@H]1CCOC[C@@H](C(N)=O)C1	0.074
C[C@H]1CNCO[C@H]1CC[C@H]1CCOC[C@H](C(N)=O)C1	0.128

C6H9NO4 (±0.02 eV)

isomer	relative enthalpy (eV)
CO[C@H]1C[C@H](C(N)=O)C(=O)O1	0.000
CC(=O)NC(=O)C(=O)CCO	0.257
CC(=O)OC/C=N/CC(=O)O	0.599
COC(=O)C/C=N/CC(=O)O	0.665
O=C(C[N+](=O)[O-])OCC1CC1	4.215